# Conformers (calculated, gas phase, atoms numbered as in the SMILES, hydrogens last, ±0.4 kJ/mol)

## C[C@H](CC(C)(C)C)c1nnno1

conformer,shape,relative energy (kJ/mol)
1,C1-C2-C3-C4 168°; C2-C3-C4-C5 -176°; C1-C2-C8-N9 -107°,0.00
2,C1-C2-C3-C4 98°; C2-C3-C4-C5 -55°; C1-C2-C8-N9 -119°,7.64
3,C1-C2-C3-C4 65°; C2-C3-C4-C5 43°; C1-C2-C8-N9 -121°,10.44
4,C1-C2-C3-C4 -74°; C2-C3-C4-C5 172°; C1-C2-C8-N9 14°,12.73
5,C1-C2-C3-C4 -76°; C2-C3-C4-C5 171°; C1-C2-C8-N9 -152°,15.93

## C[C@H](CC(C)(C)[C@H]1CCC[C@@H]1S(C)(=O)=O)c1scnc1S(N)(=O)=O

conformer,shape,relative energy (kJ/mol)
1,C1-C2-C3-C4 170°; C2-C3-C4-C5 65°; C3-C4-C7-C8 177°; C10-C11-S12-C13 41°; C1-C2-C16-S17 62°; hydrogen bond N22-H···O14 2.03 Å,0.00
2,C1-C2-C3-C4 161°; C2-C3-C4-C5 -65°; C3-C4-C7-C8 -177°; C10-C11-S12-C13 70°; C1-C2-C16-S17 -103°,0.80
3,C1-C2-C3-C4 -85°; C2-C3-C4-C5 -66°; C3-C4-C7-C8 58°; C10-C11-S12-C13 -54°; C1-C2-C16-S17 -152°; hydrogen bond N22-H···O15 1.93 Å,8.57
4,C1-C2-C3-C4 165°; C2-C3-C4-C5 74°; C3-C4-C7-C8 -171°; C10-C11-S12-C13 69°; C1-C2-C16-S17 -109°,8.75
5,C1-C2-C3-C4 104°; C2-C3-C4-C5 -60°; C3-C4-C7-C8 171°; C10-C11-S12-C13 70°; C1-C2-C16-S17 -107°; hydrogen bond N22-H···O14 1.95 Å,9.59

## C[C@H](CC(C)(C)[C@@H]1CCC[C@H]1S(C)(=O)=O)c1scnc1S(N)(=O)=O

conformer,shape,relative energy (kJ/mol)
1,C1-C2-C3-C4 165°; C2-C3-C4-C5 46°; C3-C4-C7-C8 -168°; C10-C11-S12-C13 -70°; C1-C2-C16-S17 67°,0.00
2,C1-C2-C3-C4 177°; C2-C3-C4-C5 72°; C3-C4-C7-C8 -56°; C10-C11-S12-C13 -71°; C1-C2-C16-S17 -121°,9.87
3,C1-C2-C3-C4 97°; C2-C3-C4-C5 -50°; C3-C4-C7-C8 -167°; C10-C11-S12-C13 60°; C1-C2-C16-S17 68°,12.16
4,C1-C2-C3-C4 -73°; C2-C3-C4-C5 165°; C3-C4-C7-C8 -59°; C10-C11-S12-C13 -68°; C1-C2-C16-S17 32°,13.93
5,C1-C2-C3-C4 149°; C2-C3-C4-C5 -169°; C3-C4-C7-C8 -151°; C10-C11-S12-C13 -57°; C1-C2-C16-S17 55°,16.07

## C[C@H](CC(C)(C)[C@@H]1CCC[C@@H]1S(C)(=O)=O)c1scnc1S(N)(=O)=O

conformer,shape,relative energy (kJ/mol)
1,C1-C2-C3-C4 95°; C2-C3-C4-C5 -179°; C3-C4-C7-C8 169°; C10-C11-S12-C13 59°; C1-C2-C16-S17 64°,0.00
2,C1-C2-C3-C4 137°; C2-C3-C4-C5 -176°; C3-C4-C7-C8 178°; C10-C11-S12-C13 -68°; C1-C2-C16-S17 -113°; hydrogen bond N22-H···O14 2.03 Å,13.40
3,C1-C2-C3-C4 68°; C2-C3-C4-C5 -87°; C3-C4-C7-C8 -71°; C10-C11-S12-C13 -61°; C1-C2-C16-S17 23°,25.09
4,C1-C2-C3-C4 163°; C2-C3-C4-C5 -54°; C3-C4-C7-C8 177°; C10-C11-S12-C13 54°; C1-C2-C16-S17 -107°,28.63
5,C1-C2-C3-C4 159°; C2-C3-C4-C5 -57°; C3-C4-C7-C8 -180°; C10-C11-S12-C13 155°; C1-C2-C16-S17 75°,28.84

## C[C@H](C[C@@H](C)[C@H]1CCCCO1)c1cocn1

conformer,shape,relative energy (kJ/mol)
1,C1-C2-C3-C4 176°; C2-C3-C4-C5 172°; C3-C4-C6-C7 -48°; C1-C2-C12-C13 -128°; C4 on C6 equatorial,0.00
2,C1-C2-C3-C4 59°; C2-C3-C4-C5 52°; C3-C4-C6-C7 56°; C1-C2-C12-C13 -121°; C4 on C6 equatorial,3.04
3,C1-C2-C3-C4 68°; C2-C3-C4-C5 70°; C3-C4-C6-C7 -58°; C1-C2-C12-C13 7°; C4 on C6 equatorial,3.96
4,C1-C2-C3-C4 -46°; C2-C3-C4-C5 175°; C3-C4-C6-C7 178°; C1-C2-C12-C13 2°; C4 on C6 equatorial,7.36
5,C1-C2-C3-C4 156°; C2-C3-C4-C5 -69°; C3-C4-C6-C7 151°; C1-C2-C12-C13 -106°; C4 on C6 equatorial,8.38

## C[C@@H](C[C@@H](C)[C@@H]1CCCCO1)c1cocn1

conformer,shape,relative energy (kJ/mol)
1,C1-C2-C3-C4 -166°; C2-C3-C4-C5 82°; C3-C4-C6-C7 -175°; C1-C2-C12-C13 -116°; C4 on C6 equatorial,0.00
2,C1-C2-C3-C4 179°; C2-C3-C4-C5 60°; C3-C4-C6-C7 64°; C1-C2-C12-C13 114°; C4 on C6 equatorial,3.87
3,C1-C2-C3-C4 -57°; C2-C3-C4-C5 -179°; C3-C4-C6-C7 -61°; C1-C2-C12-C13 122°; C4 on C6 equatorial,8.52
4,C1-C2-C3-C4 -178°; C2-C3-C4-C5 60°; C3-C4-C6-C7 -69°; C1-C2-C12-C13 -25°; C4 on C6 equatorial,9.73
5,C1-C2-C3-C4 50°; C2-C3-C4-C5 68°; C3-C4-C6-C7 -176°; C1-C2-C12-C13 5°; C4 on C6 equatorial,12.72